Ladder of single atoms of B and N, B8N8, computed:

Start (Å):
B 0.07 1.31 -0.07
B 0.02 2.52 0.08
B 0.01 3.78 -0.07
B -0.04 5.04 -0.12
B 0.04 6.29 -0.07
B 0.05 7.48 -0.17
N 2.74 0.07 0.02
N 2.69 1.31 0.08
N 2.65 2.49 0.07
N 2.56 3.66 -0.07
N 2.51 5.15 -0.01
N 2.58 6.27 -0.04
N 2.62 7.53 0.00
B 1.34 1.49 -0.03
N 1.29 3.99 0.17
B 1.29 6.48 -0.06

Relaxed: B8N8
Energy released: 38.0 eV, ±2%

Heated to 2200 K, 1.5 ps at each temperature: B8N6 and N2